**Reaction enthalpies from bond strengths, calculated (gas phase, 298.15 K, bond dissociation enthalpies in kJ/mol, from a machine-learned potential, ±2 kJ/mol)**

COC(C)(OC)Oc1ccccc1 + water (O) → phenol (Oc1ccccc1) + COC(C)(O)OC; broken C-O in COC(C)(OC)Oc1ccccc1 433.9, O-H in water (O) 496.4; formed C-O in phenol (Oc1ccccc1) 465.9, O-H in COC(C)(O)OC 467.3; ΔH 930.3 - 933.2 = -2.9 kJ/mol

CCc1cccc(C=CCBr)c1 + chlorine (ClCl) → Clc1cccc(C=CCBr)c1 + chloroethane (CCCl); broken C-C in CCc1cccc(C=CCBr)c1 428.2, Cl-Cl in chlorine (ClCl) 242.0; formed C-Cl in Clc1cccc(C=CCBr)c1 404.9, C-Cl in chloroethane (CCCl) 354.2; ΔH 670.2 - 759.1 = -88.9 kJ/mol

CC(=O)Nc1ccc(C(C)(C)C)nn1 + chloromethane (CCl) → methane (C) + CC(=O)Nc1nnc(C(C)(C)C)cc1Cl; broken H-C in CC(=O)Nc1ccc(C(C)(C)C)nn1 470.8, C-Cl in chloromethane (CCl) 349.7; formed H-C in methane (C) 438.0, C-Cl in CC(=O)Nc1nnc(C(C)(C)C)cc1Cl 384.3; ΔH 820.5 - 822.3 = -1.8 kJ/mol

C#CCCC(C)C(C)C + hydrogen fluoride (F) → fluoroacetylene (C#CF) + CCC(C)C(C)C; broken C-C in C#CCCC(C)C(C)C 524.6, F-H in hydrogen fluoride (F) 570.3; formed C-F in fluoroacetylene (C#CF) 542.4, C-H in CCC(C)C(C)C 422.9; ΔH 1094.9 - 965.3 = 129.6 kJ/mol

C=CC1=CC1CC(=O)O + water (O) → C=CC1=CC1CO + formic acid (O=CO); broken C-C in C=CC1=CC1CC(=O)O 375.6, O-H in water (O) 496.4; formed C-O in C=CC1=CC1CO 377.3, C-H in formic acid (O=CO) 411.6; ΔH 872.0 - 788.9 = 83.1 kJ/mol